Molecules in contact (calculated, gas phase, best geometry found, against the relaxed molecules far apart, machine-learned potential, ±0.4 kJ/mol)

pair: interaction energy (kJ/mol); closest contact
N#CCCN with N-methylacetamide (CNC(C)=O): -30.9; H···O 2.33 Å

23
N#CCCN and CNC(C)=O, interaction energy -30.9 kJ/mol
N -1.6072 1.4848 2.7921
C -1.8456 0.6659 2.0107
C -2.1155 -0.3316 0.9777
C -2.5231 0.3190 -0.3439
N -2.5359 -0.7140 -1.3684
H -1.2051 -0.9067 0.8149
H -2.8918 -1.0134 1.3193
H -3.5228 0.7409 -0.2466
H -1.8318 1.1392 -0.5577
H -2.9873 -0.3715 -2.2049
H -1.5764 -0.9280 -1.6146
C 2.8904 -1.6848 -0.3800
N 2.6341 -0.3044 -0.0266
C 1.4379 0.2671 -0.2782
C 1.2785 1.7019 0.1506
O 0.5331 -0.3590 -0.8177
H 2.8212 -1.8255 -1.4566
H 3.8879 -1.9513 -0.0450
H 2.1629 -2.3400 0.0941
H 3.3467 0.2363 0.4238
H 0.5153 1.7564 0.9253
H 0.9346 2.2832 -0.7015
H 2.1997 2.1353 0.5333